## Conformers of CS(=O)(=O)N(S)C(=O)O, computed (isolated molecules, atoms numbered as in the SMILES, hydrogens last, machine-learned potential, ±0.4 kJ/mol)

| conformer | shape | relative energy (kJ/mol) |
| --- | --- | --- |
| 1 | C1-S2-N5-S6 67°; S2-N5-S6-H13 81°; S2-N5-C7-O8 -175°; N5-C7-O9-H14 -4°; hydrogen bond O9-H···O3 1.67 Å | 0.0 |
| 2 | C1-S2-N5-S6 75°; S2-N5-S6-H13 -110°; S2-N5-C7-O8 160°; N5-C7-O9-H14 0°; hydrogen bond O9-H···O3 1.70 Å | 1.1 |
| 3 | C1-S2-N5-S6 116°; S2-N5-S6-H13 81°; S2-N5-C7-O8 18°; N5-C7-O9-H14 -179° | 4.7 |
| 4 | C1-S2-N5-S6 129°; S2-N5-S6-H13 -92°; S2-N5-C7-O8 10°; N5-C7-O9-H14 -180° | 8.1 |
| 5 | C1-S2-N5-S6 115°; S2-N5-S6-H13 -99°; S2-N5-C7-O8 -170°; N5-C7-O9-H14 -178° | 14.0 |

14
CS(=O)(=O)N(S)C(=O)O conformer 1, 0.0 kJ/mol
C -1.6935 0.7290 -0.6818
S -0.0478 0.9651 -0.1137
O -0.1092 1.4352 1.2437
O 0.6724 1.7137 -1.0808
N 0.5715 -0.5875 -0.0516
S 0.7465 -1.3511 -1.5659
C 1.0488 -1.3088 1.1139
O 1.5504 -2.3797 0.9790
O 0.8745 -0.7153 2.2782
H -1.6615 0.2654 -1.6625
H -2.1287 1.7236 -0.7427
H -2.2262 0.1167 0.0392
H 1.9094 -0.7829 -1.9166
H 0.4933 0.1765 2.1617

14
CS(=O)(=O)N(S)C(=O)O conformer 2, 1.1 kJ/mol
C 1.2798 0.9502 0.8681
S -0.4481 0.8997 0.5482
O -0.7307 1.7894 -0.5432
O -1.1488 1.0357 1.7718
N -0.7132 -0.6440 -0.0332
S -0.6754 -1.8869 1.1470
C -0.6598 -1.0580 -1.4136
O -0.5129 -2.2118 -1.6806
O -0.7804 -0.1038 -2.3170
H 1.8127 0.7874 -0.0645
H 1.5148 0.1894 1.6066
H 1.4882 1.9416 1.2625
H 0.4684 -2.4546 0.7356
H -0.8946 0.7658 -1.8878

14
CS(=O)(=O)N(S)C(=O)O conformer 3, 4.7 kJ/mol
C -1.7341 -0.7870 0.6581
S -1.0542 0.6658 -0.0594
O -0.8610 1.6503 0.9458
O -1.7602 0.9649 -1.2560
N 0.4981 0.1573 -0.5868
S 0.8709 0.1607 -2.2440
C 1.4358 -0.1538 0.3989
O 1.1429 -0.3892 1.5414
O 2.6849 -0.1718 -0.0776
H -2.7319 -0.5065 0.9876
H -1.1111 -1.0808 1.4954
H -1.7869 -1.5548 -0.1076
H 1.1680 1.4625 -2.3690
H 3.2387 -0.4176 0.6732

14
CS(=O)(=O)N(S)C(=O)O conformer 4, 8.1 kJ/mol
C -0.3813 -1.8278 0.3797
S -0.4433 -0.7388 -0.9994
O 0.4315 -1.2340 -2.0047
O -1.7942 -0.4149 -1.2913
N 0.3387 0.6788 -0.4153
S 1.6026 1.3550 -1.3325
C -0.2496 1.3393 0.6602
O -1.1585 0.8821 1.3032
O 0.3237 2.5215 0.9091
H -0.8149 -2.7574 0.0173
H -0.9684 -1.4077 1.1874
H 0.6578 -1.9776 0.6565
H 2.6118 0.7036 -0.7364
H -0.1559 2.8779 1.6663